A relaxed molecule: calculated positions (Å); atoms in the order of the SMILES, hydrogens last

atom x y z
C1 2.119 2.550 0.193
C2 2.088 1.353 0.054
C3 2.036 -0.103 -0.066
C4 1.941 -0.798 1.297
C5 0.725 -0.375 2.095
C6 0.597 -1.096 3.418
O7 -0.415 -0.687 1.262
C8 -1.460 0.151 1.325
O9 -1.570 1.047 2.122
C10 -2.448 -0.161 0.225
C11 -1.787 -0.017 -1.123
C12 -1.263 1.217 -1.513
C13 -0.597 1.360 -2.723
C14 -0.467 0.251 -3.539
F15 0.177 0.382 -4.712
C16 -0.973 -0.986 -3.190
C17 -1.632 -1.111 -1.970
H18 2.154 3.604 0.309
H19 2.927 -0.451 -0.590
H20 1.175 -0.378 -0.677
H21 2.831 -0.576 1.888
H22 1.908 -1.878 1.141
H23 0.731 0.703 2.250
H24 0.539 -2.172 3.260
H25 -0.296 -0.764 3.943
H26 1.463 -0.883 4.042
H27 -2.805 -1.182 0.356
H28 -3.288 0.521 0.337
H29 -1.359 2.070 -0.855
H30 -0.176 2.306 -3.030
H31 -0.848 -1.825 -3.856
H32 -2.023 -2.076 -1.675

Bonds of each atom but hydrogen, with their lengths:
C1: C2 1.205, H18 1.061
C2: C1 1.205, C3 1.462
C3: C2 1.462, C4 1.533, H19 1.091, H20 1.091
C4: C3 1.533, C5 1.515, H21 1.091, H22 1.092
C5: C4 1.515, C6 1.512, O7 1.446, H23 1.089
C6: C5 1.512, H24 1.089, H25 1.088, H26 1.088
O7: C5 1.446, C8 1.341
C8: O7 1.341, O9 1.204, C10 1.511
O9: C8 1.204
C10: C8 1.511, C11 1.508, H27 1.090, H28 1.088
C11: C10 1.508, C12 1.396, C17 1.392
C12: C11 1.396, C13 1.389, H29 1.082
C13: C12 1.389, C14 1.383, H30 1.080
C14: C13 1.383, F15 1.345, C16 1.381
F15: C14 1.345
C16: C14 1.381, C17 1.392, H31 1.078
C17: C11 1.392, C16 1.392, H32 1.082

Double bond: C8=O9
Triple bond: C1#C2
Aromatic bonds: C11:C12, C11:C17, C12:C13, C13:C14, C14:C16, C16:C17

C5 [C@H]: H23, C6, O7 anticlockwise seen from C4

SMILES: C#CCC[C@H](C)OC(=O)Cc1ccc(F)cc1